**Conformers of CC(=O)CC(=O)C(F)F, computed (isolated molecules, atoms numbered as in the SMILES, hydrogens last, ±0.004 eV)**

{"conformer": "1", "shape": "C1-C2-C4-C5 -179°; C2-C4-C5-O6 -117°; C4-C5-C7-F8 142°", "relative_energy_ev": 0.000}
{"conformer": "2", "shape": "C1-C2-C4-C5 74°; C2-C4-C5-O6 -2°; C4-C5-C7-F8 59°", "relative_energy_ev": 0.023}
{"conformer": "3", "shape": "C1-C2-C4-C5 -39°; C2-C4-C5-O6 91°; C4-C5-C7-F8 -60°", "relative_energy_ev": 0.042}